Calculated positions (Å) and forces (eV/Å, ±0.009), distorted molecules. Atoms in the order of the SMILES, hydrogens last

## FC[C@@H](Br)Cc1ccncc1

Energy above the relaxed shape: 5.110 eV

atom x y z Fx Fy Fz
F1 2.721 0.104 -1.206 0.334 1.797 -1.582
C2 2.220 -0.601 -0.230 2.483 -3.551 6.046
C3 1.187 -1.620 -0.694 -3.205 7.199 6.011
Br4 0.680 -2.656 0.763 -0.143 -1.100 1.250
C5 -0.036 -0.901 -1.219 0.735 0.745 -1.690
C6 -0.646 0.029 -0.366 -1.497 8.294 4.168
C7 -0.262 1.512 -0.305 -3.383 -3.451 3.941
C8 -0.827 2.361 0.784 -4.064 -8.434 -0.489
N9 -1.845 2.046 1.726 0.803 -4.157 -3.286
C10 -2.358 0.565 1.487 2.958 5.438 -0.477
C11 -1.734 -0.161 0.505 -1.868 -5.512 -0.168
H12 3.165 -1.183 0.371 -2.045 0.681 -2.198
H13 1.973 -0.108 0.792 -0.656 0.401 -2.352
H14 1.498 -2.151 -1.367 3.739 -5.968 -7.020
H15 0.169 -0.205 -2.033 0.888 -0.775 -0.740
H16 -0.834 -1.491 -1.539 -0.768 -1.843 -0.753
H17 0.650 1.777 -0.669 2.224 1.137 -1.599
H18 -0.520 3.250 0.926 2.465 6.258 0.668
H19 -3.170 0.226 2.102 -0.007 0.041 0.065
H20 -2.178 -1.311 0.434 1.005 2.798 0.205

Bond to hydrogen, length, relaxed length, force on H away from its neighbour:
C2–H12 1.262 1.088 -2.892
C2–H13 1.161 1.087 -1.760
C3–H14 0.912 1.087 9.931
C5–H15 1.090 1.092 0.225
C5–H16 1.043 1.089 1.862
C7–H17 1.017 1.082 2.863
C8–H18 0.951 1.082 6.744
C10–H19 1.074 1.083 0.030
C11–H20 1.235 1.081 -2.979

## C=CCC/C(=N\CB(O)O)OC

Energy above the relaxed shape: 11.601 eV

atom x y z Fx Fy Fz
C1 0.940 0.413 -3.309 9.747 6.963 10.597
C2 1.291 0.052 -2.047 -12.915 -9.875 -12.924
C3 1.994 0.473 -1.179 15.163 12.353 15.088
C4 1.315 1.265 0.093 4.998 -6.821 3.656
C5 0.691 0.139 0.961 3.082 -3.105 1.382
N6 -0.408 -0.244 1.343 -6.204 2.511 -3.548
C7 -1.590 0.689 0.232 -0.248 -4.134 -0.827
B8 -3.008 -0.133 0.508 4.123 -2.359 2.771
O9 -3.078 -1.275 1.347 -4.112 2.563 -2.640
O10 -4.077 0.388 0.084 -0.669 3.324 -3.207
O11 1.567 -0.914 1.542 5.445 9.656 -5.978
C12 1.132 -1.766 2.364 1.237 -5.914 1.628
H13 1.336 1.305 -3.667 0.855 1.437 -0.720
H14 0.401 -0.029 -3.808 -9.853 -8.179 -8.727
H15 0.611 -1.005 -1.690 1.865 2.593 -0.857
H16 3.045 0.049 -0.718 -3.078 -0.036 -1.184
H17 2.773 1.705 -1.466 -1.945 -2.828 -0.347
H18 0.588 1.893 0.029 -4.320 3.948 -1.773
H19 2.015 1.716 0.909 -0.323 -0.722 -2.080
H20 -1.595 1.521 0.830 -0.204 2.512 0.726
H21 -1.382 0.840 -0.955 0.207 -0.408 3.153
H22 -2.239 -1.441 1.578 4.859 -1.251 1.630
H23 -4.916 0.223 0.370 -3.013 -1.198 1.197
H24 2.120 -2.357 2.598 -1.948 1.051 1.127
H25 0.707 -2.455 1.698 -2.106 -2.129 0.036
H26 0.451 -1.392 3.062 -0.641 0.047 1.821

Bond to hydrogen, length, relaxed length, force on H away from its neighbour:
C1–H13 1.040 1.082 1.807
C1–H14 0.857 1.081 15.492
C2–H15 1.307 1.086 -3.303
C3–H16 1.223 1.092 -3.078
C3–H17 1.486 1.091 -3.298
C4–H18 0.963 1.087 5.955
C4–H19 1.166 1.090 -1.929
C7–H20 1.025 1.094 2.464
C7–H21 1.215 1.095 -3.097
O9–H22 0.886 0.967 5.261
O10–H23 0.902 0.959 3.403
C12–H24 1.175 1.085 -1.942
C12–H25 1.048 1.089 2.230
C12–H26 1.044 1.088 1.652

## CN(CC(C)(C)C)C(=O)CC(N)=O

Energy above the relaxed shape: 8.289 eV

atom x y z Fx Fy Fz
C1 -0.681 -2.237 -0.656 -4.256 -8.183 -3.850
N2 -0.897 -1.058 -0.167 0.967 8.065 6.881
C3 -0.159 -0.762 1.100 0.612 0.639 -2.773
C4 1.263 -0.212 0.934 -1.201 -1.561 -5.843
C5 1.785 -0.226 2.221 3.332 11.237 1.276
C6 1.315 1.119 0.060 0.900 -5.372 -0.058
C7 2.054 -1.183 0.065 4.508 -3.696 5.569
C8 -1.735 -0.056 -0.597 0.620 -3.422 -6.063
O9 -2.130 -0.379 -1.731 -1.585 -0.251 -1.099
C10 -2.073 1.328 -0.233 -0.347 -3.640 7.547
C11 -1.623 2.432 -1.003 1.353 1.506 0.749
N12 -1.920 2.118 -2.248 1.375 4.818 -7.424
O13 -1.100 3.409 -0.398 -1.247 -1.503 -2.570
H14 -0.176 -3.033 -0.092 -0.358 0.995 0.923
H15 -0.278 -2.457 -1.621 0.362 1.141 -1.097
H16 -1.954 -2.794 -0.943 3.335 1.227 0.878
H17 -0.165 -1.666 1.610 0.236 -1.398 1.434
H18 -0.547 0.035 1.642 -1.860 0.872 1.083
H19 2.857 0.207 2.122 -1.184 -0.841 0.345
H20 1.344 0.734 2.890 0.633 -2.528 -1.500
H21 1.861 -0.963 2.810 -0.064 -6.071 3.794
H22 2.295 1.458 -0.036 1.686 0.291 -0.334
H23 0.798 1.795 0.524 -3.221 4.256 2.266
H24 0.886 0.810 -0.878 -0.057 0.414 -0.478
H25 1.760 -1.602 -0.820 -0.818 0.164 -2.693
H26 2.096 -2.279 0.698 -0.402 2.407 -1.162
H27 3.253 -1.057 0.198 -2.753 0.406 -1.028
H28 -1.472 1.323 0.738 -1.660 1.308 -0.415
H29 -3.210 1.276 -0.074 1.743 0.483 0.020
H30 -2.149 1.158 -2.731 0.532 2.130 2.334
H31 -1.619 3.061 -3.073 -1.183 -3.895 3.288

Bond to hydrogen, length, relaxed length, force on H away from its neighbour:
C1–H14 1.099 1.085 -0.412
C1–H15 1.069 1.089 0.892
C1–H16 1.419 1.087 -3.651
C3–H17 1.038 1.091 1.921
C3–H18 1.039 1.088 1.928
C5–H19 1.160 1.090 -1.437
C5–H20 1.250 1.091 -2.967
C5–H21 0.947 1.092 7.083
C6–H22 1.041 1.090 1.712
C6–H23 0.969 1.091 5.771
C6–H24 1.077 1.091 0.320
C7–H25 1.022 1.089 2.499
C7–H26 1.266 1.092 -2.677
C7–H27 1.213 1.091 -2.792
C10–H28 1.142 1.082 -1.232
C10–H29 1.149 1.092 -1.744
N12–H30 1.099 1.008 -2.998
N12–H31 1.289 1.003 -5.232

## C=C(C)/C=C/N(C)CCO

Energy above the relaxed shape: 0.307 eV

atom x y z Fx Fy Fz
C1 -2.104 1.473 2.838 -0.882 0.341 0.725
C2 -1.279 1.537 1.802 0.778 -1.130 -0.912
C3 -0.706 2.812 1.314 -0.980 0.734 -0.435
C4 -0.873 0.300 1.107 -1.000 -0.002 1.221
C5 -0.042 0.229 0.090 1.331 2.016 -1.561
N6 0.458 -0.868 -0.562 -0.046 -0.705 -0.407
C7 -0.181 -2.109 -0.209 1.741 -1.421 -0.981
C8 0.729 -0.725 -1.997 0.478 -0.263 0.251
C9 1.993 -1.537 -2.366 -0.092 2.875 -0.959
O10 3.104 -1.093 -1.607 -0.480 -0.177 0.141
H11 -2.424 2.387 3.333 0.083 -0.189 0.001
H12 -2.549 0.546 3.184 0.190 0.059 -0.081
H13 -1.093 3.638 1.891 -0.123 0.234 0.244
H14 0.353 2.850 1.386 1.025 -0.142 0.013
H15 -0.983 3.023 0.271 0.113 -0.228 0.168
H16 -1.266 -0.629 1.459 -0.419 -0.270 0.484
H17 0.364 1.163 -0.323 -0.127 -0.355 0.205
H18 -0.074 -2.296 0.834 0.174 -0.173 0.771
H19 -1.209 -2.135 -0.444 -1.456 0.174 -0.384
H20 0.300 -2.965 -0.770 -0.415 0.962 0.675
H21 0.882 0.335 -2.199 0.227 -0.078 -0.012
H22 -0.124 -1.039 -2.605 -0.104 -0.155 0.014
H23 2.212 -1.339 -3.427 0.017 -0.111 0.364
H24 1.838 -2.554 -2.255 -0.354 -2.115 0.327
H25 2.727 -1.035 -0.720 0.322 0.122 0.128

Bond to hydrogen, length, relaxed length, force on H away from its neighbour:
C1–H11 1.088 1.080 -0.183
C1–H12 1.085 1.081 -0.154
C3–H13 1.079 1.088 0.354
C3–H14 1.062 1.091 1.018
C3–H15 1.100 1.091 -0.232
C4–H16 1.068 1.082 0.548
C5–H17 1.099 1.082 -0.426
C7–H18 1.065 1.088 0.803
C7–H19 1.055 1.095 1.500
C7–H20 1.131 1.087 -1.240
C8–H21 1.090 1.089 -0.042
C8–H22 1.094 1.098 0.118
C9–H23 1.101 1.089 -0.367
C9–H24 1.035 1.094 2.167
O10–H25 0.966 0.963 -0.001